A distorted molecule: calculated forces (meV/Å, ±9) and positions (Å); atoms in the order of the SMILES, hydrogens last

CC(C)(C)[C@H](O)/C=C/[Si](C)(C)C:

Energy above the relaxed shape: 1753 meV

34
forces, positions
C -910 -1381 2618 -0.478 3.779 0.982
C -1586 937 462 0.073 2.280 1.040
C -285 411 -2423 1.405 2.224 0.371
C -1224 -114 -29 0.223 1.789 2.492
C 2102 -1297 -1194 -0.999 1.473 0.283
O -4283 -2673 -1979 -2.184 1.612 0.973
C 156 1053 1591 -0.635 -0.014 0.081
C 173 -2273 3147 -0.322 -0.592 -1.080
Si -324 -146 -1113 0.143 -2.398 -1.150
C 302 3212 1591 1.826 -2.560 -1.930
C -1090 2534 -1541 0.126 -3.214 0.513
C -184 -669 -1628 -1.110 -3.221 -2.285
H 1990 -101 -1240 -1.494 3.849 1.571
H -63 425 -57 0.263 4.363 1.522
H -14 25 -562 -0.607 4.154 -0.013
H 1010 -913 2083 1.209 2.627 -0.733
H -176 496 -262 1.815 1.198 0.363
H 125 133 -274 2.096 2.868 0.911
H 2 215 51 0.649 0.778 2.491
H -298 -104 113 0.910 2.450 3.028
H 1294 290 -317 -0.796 1.719 2.980
H -410 192 57 -1.005 1.892 -0.736
H 2877 2669 2358 -2.910 0.976 0.430
H -276 27 -785 -0.542 -0.541 1.056
H -153 1940 -2953 -0.329 -0.025 -1.910
H -253 364 -444 1.950 -2.048 -2.869
H -671 -846 -808 2.551 -2.033 -1.222
H 844 -2676 -141 2.122 -3.523 -2.091
H 1677 1127 1508 0.740 -2.688 1.149
H 882 -3332 -155 0.413 -4.178 0.485
H -1516 -160 550 -0.833 -3.109 0.925
H -84 -889 1929 -1.120 -2.707 -3.338
H -244 1337 189 -0.842 -4.316 -2.469
H 610 189 -342 -2.141 -3.233 -1.868